Geometry of C[C@]1(C(F)(F)F)c2[nH]ncc2[C@H]1C#N, C8H6F3N3, calculated (isolated molecules, Å, at the energy minimum):

Rotational constants (GHz): 1.019, 0.667, 0.521

20
C8H6F3N3
C 0.0047 1.9088 -0.1022
F -0.7631 1.9365 -1.1868
C -0.3751 -1.2582 -0.6579
H 2.1365 1.0550 1.4065
H -1.3862 -3.1436 -1.4329
H 1.8122 -0.9749 -0.4799
C 0.9166 -0.4610 -0.8280
F 1.1022 2.6235 -0.3553
C -0.8362 -0.4479 0.3223
N -2.3130 -2.0764 0.0937
F -0.6678 2.5332 0.8773
C 1.1994 0.1140 -2.1383
C 1.2099 0.5125 1.5846
C -1.3294 -2.2894 -0.7823
H -2.6408 -0.6056 1.4682
H 0.6797 0.9911 2.4051
N 1.4467 0.5435 -3.1829
N -1.9952 -0.9489 0.7824
H 1.4468 -0.5092 1.8738
C 0.3519 0.4969 0.3325